# Calculated effects of one substituent (isolated molecules)

## Length of the C-C bond

substituent	molecule	length of the C-C bond (Å)
chloro	O=C(CP(=O)(O)O)OCCl	1.501
H	COC(=O)CP(=O)(O)O	1.504
mercapto	O=C(CP(=O)(O)O)OCS	1.503
amino	NCOC(=O)CP(=O)(O)O	1.506
cyclopropyl	O=C(CP(=O)(O)O)OCC1CC1	1.505
tert-butyl	CC(C)(C)COC(=O)CP(=O)(O)O	1.506
vinyl	C=CCOC(=O)CP(=O)(O)O	1.505
acetoxy	CC(=O)OCOC(=O)CP(=O)(O)O	1.501

## Length of the C:O bond

substituent	molecule	length of the C:O bond (Å)
fluoro	C=Cc1cc(F)on1	1.325
acetamido	C=Cc1cc(NC(C)=O)on1	1.341
acetyl	C=Cc1cc(C(C)=O)on1	1.349
mercapto	C=Cc1cc(S)on1	1.343
carbamoyl	C=Cc1cc(C(N)=O)on1	1.348
H	C=Cc1ccon1	1.342
methylsulfonyl	C=Cc1cc(S(C)(=O)=O)on1	1.343
methyl	C=Cc1cc(C)on1	1.347

## Length of the C=C bond

substituent	molecule	length of the C=C bond (Å)
4-nitrophenyl	O=C=C(S)Cc1ccc([N+](=O)[O-])cc1	1.320
nitro	O=C=C(S)C[N+](=O)[O-]	1.324
H	CC(S)=C=O	1.319
carboxy	O=C=C(S)CC(=O)O	1.320
4-pyridyl	O=C=C(S)Cc1ccncc1	1.319
dimethylamino	CN(C)CC(S)=C=O	1.319
acetamido	CC(=O)NCC(S)=C=O	1.323